Bonds broken and formed (computed, isolated molecules, 298.15 K, bond dissociation enthalpies in kJ/mol, machine-learned potential, ±2 kJ/mol)

C=CCCC(C=C)OC + ammonia (N) → methylamine (CN) + C=CCCC(O)C=C: ΔH 7 kJ/mol
  broken: C-O in C=CCCC(C=C)OC 355, N-H in ammonia (N) 449
  formed: C-N in methylamine (CN) 352, O-H in C=CCCC(O)C=C 445

C=CCCC(C=C)OC(C)=O + chlorine (ClCl) → CC(=O)OCl + C=CCCC(Cl)C=C: ΔH 63 kJ/mol
  broken: O-C in C=CCCC(C=C)OC(C)=O 318, Cl-Cl in chlorine (ClCl) 242
  formed: O-Cl in CC(=O)OCl 197, C-Cl in C=CCCC(Cl)C=C 300